Isomers of C6H7N3O3, computed (isolated molecules, 298.15 K, from a machine-learned potential, ±0.9 kJ/mol):

| isomer | ΔH relative to the lowest isomer listed (kJ/mol) |
| --- | --- |
| [N-]=[N+]=NC(=O)[C@H]1C[C@@H](C=O)CO1 | 0 |
| [N-]=[N+]=NC(=O)[C@H]1C[C@H](C=O)CO1 | 1 |